Computed conformers (isolated molecules, atoms numbered as in the SMILES, hydrogens last, from a machine-learned potential, ±0.004 eV)

**NC(=O)c1ccc(CNc2ncno2)cc1**

| conformer | shape | relative energy (eV) |
| --- | --- | --- |
| 1 | H17-N1-C2-O3 160°; N1-C2-C4-C5 162°; C6-C7-C8-N9 -92°; C7-C8-N9-C10 -81°; C8-N9-C10-N11 -17° | 0.000 |
| 2 | H17-N1-C2-O3 -160°; N1-C2-C4-C5 -161°; C6-C7-C8-N9 -95°; C7-C8-N9-C10 -83°; C8-N9-C10-N11 -16° | 0.004 |
| 3 | H17-N1-C2-O3 -159°; N1-C2-C4-C5 22°; C6-C7-C8-N9 -96°; C7-C8-N9-C10 -83°; C8-N9-C10-N11 -16° | 0.015 |
| 4 | H17-N1-C2-O3 159°; N1-C2-C4-C5 -19°; C6-C7-C8-N9 -95°; C7-C8-N9-C10 -83°; C8-N9-C10-N11 -16° | 0.017 |

**NC(=O)c1ccc(Cc2cnno2)c(NC(=O)Nc2ccns2)n1**

| conformer | shape | relative energy (eV) |
| --- | --- | --- |
| 1 | H25-N1-C2-O3 -8°; N1-C2-C4-C5 -170°; C6-C7-C8-C9 99°; C7-C8-C9-C10 -111°; C7-C14-N15-C16 -159°; hydrogen bond N18-H···N24 1.94 Å | 0.000 |
| 2 | H25-N1-C2-O3 -9°; N1-C2-C4-C5 -168°; C6-C7-C8-C9 -109°; C7-C8-C9-C10 -124°; C7-C14-N15-C16 -168°; hydrogen bond N18-H···N24 1.90 Å | 0.018 |
| 3 | H25-N1-C2-O3 -165°; N1-C2-C4-C5 -168°; C6-C7-C8-C9 0°; C7-C8-C9-C10 -107°; C7-C14-N15-C16 -167°; hydrogen bond N18-H···N24 1.90 Å | 0.022 |
| 4 | H25-N1-C2-O3 7°; N1-C2-C4-C5 169°; C6-C7-C8-C9 -111°; C7-C8-C9-C10 -124°; C7-C14-N15-C16 170°; hydrogen bond N18-H···N24 1.87 Å | 0.072 |
| 5 | H25-N1-C2-O3 4°; N1-C2-C4-C5 -179°; C6-C7-C8-C9 29°; C7-C8-C9-C10 -115°; C7-C14-N15-C16 -61° | 0.131 |